**Computed conformers (isolated molecules, atoms numbered as in the SMILES, hydrogens last, ±0.4 kJ/mol)**

CC[C@@H](CCO)CCC(F)(F)F:

conformer,shape,energy above the lowest (kJ/mol)
1,C1-C2-C3-C4 164°; C2-C3-C4-C5 -79°; C3-C4-C5-O6 -66°; C4-C5-O6-H23 178°; C2-C3-C7-C8 163°,0.0
2,C1-C2-C3-C4 -180°; C2-C3-C4-C5 -63°; C3-C4-C5-O6 -56°; C4-C5-O6-H23 -179°; C2-C3-C7-C8 -58°,0.3
3,C1-C2-C3-C4 -62°; C2-C3-C4-C5 -57°; C3-C4-C5-O6 -173°; C4-C5-O6-H23 -178°; C2-C3-C7-C8 57°,2.5
4,C1-C2-C3-C4 57°; C2-C3-C4-C5 -178°; C3-C4-C5-O6 169°; C4-C5-O6-H23 174°; C2-C3-C7-C8 57°,3.7
5,C1-C2-C3-C4 -65°; C2-C3-C4-C5 -178°; C3-C4-C5-O6 58°; C4-C5-O6-H23 170°; C2-C3-C7-C8 140°,3.9

Cc1ccc(CC=C=CCO)cc1:

conformer,shape,energy above the lowest (kJ/mol)
1,C4-C5-C6-C7 86°; C5-C6-C7-C8 9°; C8-C9-C10-O11 109°; C9-C10-O11-H25 -57°,0.0
2,C4-C5-C6-C7 84°; C5-C6-C7-C8 10°; C8-C9-C10-O11 111°; C9-C10-O11-H25 -57°,0.0
3,C4-C5-C6-C7 104°; C5-C6-C7-C8 115°; C8-C9-C10-O11 -117°; C9-C10-O11-H25 57°,10.4
4,C4-C5-C6-C7 101°; C5-C6-C7-C8 119°; C8-C9-C10-O11 120°; C9-C10-O11-H25 -57°,10.9
5,C4-C5-C6-C7 99°; C5-C6-C7-C8 120°; C8-C9-C10-O11 120°; C9-C10-O11-H25 -57°,11.0

FC(F)C(F)(F)c1ccccc1:

conformer,shape,energy above the lowest (kJ/mol)
1,F1-C2-C4-F5 64°; C2-C4-C7-C8 89°,0.0
2,F1-C2-C4-F5 55°; C2-C4-C7-C8 89°,5.0
3,F1-C2-C4-F5 -65°; C2-C4-C7-C8 1°,9.5